## Effects of one substituent, calculated (isolated molecules, 298.15 K, ±0.5 kcal/mol)

### Bond dissociation enthalpy

substituent: molecule | product | bond dissociation enthalpy (kcal/mol)
hydroxymethyl: OCCOc1cccc(-c2ccccc2)c1 | OC[CH]Oc1cccc(-c2ccccc2)c1 + [H] | 97.1
fluoro: FCOc1cccc(-c2ccccc2)c1 | F[CH]Oc1cccc(-c2ccccc2)c1 + [H] | 100.0
isopropyl: CC(C)COc1cccc(-c2ccccc2)c1 | CC(C)[CH]Oc1cccc(-c2ccccc2)c1 + [H] | 96.6
acetyl: CC(=O)COc1cccc(-c2ccccc2)c1 | CC(=O)[CH]Oc1cccc(-c2ccccc2)c1 + [H] | 86.7
trifluoromethyl: FC(F)(F)COc1cccc(-c2ccccc2)c1 | FC(F)(F)[CH]Oc1cccc(-c2ccccc2)c1 + [H] | 97.1
amino: NCOc1cccc(-c2ccccc2)c1 | N[CH]Oc1cccc(-c2ccccc2)c1 + [H] | 95.4
mercapto: SCOc1cccc(-c2ccccc2)c1 | S[CH]Oc1cccc(-c2ccccc2)c1 + [H] | 94.1
methylthio: CSCOc1cccc(-c2ccccc2)c1 | CS[CH]Oc1cccc(-c2ccccc2)c1 + [H] | 93.5
chloro: ClCOc1cccc(-c2ccccc2)c1 | Cl[CH]Oc1cccc(-c2ccccc2)c1 + [H] | 96.7
ethynyl: C#CCOc1cccc(-c2ccccc2)c1 | C#C[CH]Oc1cccc(-c2ccccc2)c1 + [H] | 86.5
H: COc1cccc(-c2ccccc2)c1 | [CH2]Oc1cccc(-c2ccccc2)c1 + [H] | 97.6
cyclopropyl: c1ccc(-c2cccc(OCC3CC3)c2)cc1 | [CH](Oc1cccc(-c2ccccc2)c1)C1CC1 + [H] | 94.6
cyano: N#CCOc1cccc(-c2ccccc2)c1 | N#C[CH]Oc1cccc(-c2ccccc2)c1 + [H] | 89.0
acetamido: CC(=O)NCOc1cccc(-c2ccccc2)c1 | CC(=O)N[CH]Oc1cccc(-c2ccccc2)c1 + [H] | 96.5
nitro: O=[N+]([O-])COc1cccc(-c2ccccc2)c1 | O=[N+]([O-])[CH]Oc1cccc(-c2ccccc2)c1 + [H] | 95.3
tert-butyl: CC(C)(C)COc1cccc(-c2ccccc2)c1 | CC(C)(C)[CH]Oc1cccc(-c2ccccc2)c1 + [H] | 97.0
hydroxy: OCOc1cccc(-c2ccccc2)c1 | O[CH]Oc1cccc(-c2ccccc2)c1 + [H] | 96.8
carboxy: O=C(O)COc1cccc(-c2ccccc2)c1 | O=C(O)[CH]Oc1cccc(-c2ccccc2)c1 + [H] | 88.7
ethyl: CCCOc1cccc(-c2ccccc2)c1 | CC[CH]Oc1cccc(-c2ccccc2)c1 + [H] | 96.5
aminomethyl: NCCOc1cccc(-c2ccccc2)c1 | NC[CH]Oc1cccc(-c2ccccc2)c1 + [H] | 96.7

hydroxymethyl: Cc1cc(CO)on1 | Cc1[c]c(CO)on1 + [H] | 121.1
formyl: Cc1cc(C=O)on1 | Cc1[c]c(C=O)on1 + [H] | 122.1
hydroxy: Cc1cc(O)on1 | Cc1[c]c(O)on1 + [H] | 123.1
methoxy: COc1cc(C)no1 | COc1[c]c(C)no1 + [H] | 122.5
2-hydroxyethyl: Cc1cc(CCO)on1 | Cc1[c]c(CCO)on1 + [H] | 121.1
methylsulfonyl: Cc1cc(S(C)(=O)=O)on1 | Cc1[c]c(S(C)(=O)=O)on1 + [H] | 122.7

### Proton affinity

substituent: molecule | product | proton affinity (kcal/mol)
allyl: C=CCC(N)CC(=O)OC | C=CCC([NH3+])CC(=O)OC | 230.5
fluoromethyl: COC(=O)CC(N)CF | COC(=O)CC([NH3+])CF | 224.0
aminomethyl: COC(=O)CC(N)CN | COC(=O)CC([NH3+])CN | 234.7
hydroxy: COC(=O)CC(N)O | COC(=O)CC([NH3+])O | 220.0
methoxymethyl: COCC(N)CC(=O)OC | COCC([NH3+])CC(=O)OC | 231.7
isopropenyl: C=C(C)C(N)CC(=O)OC | C=C(C)C([NH3+])CC(=O)OC | 227.7
formyl: COC(=O)CC(N)C=O | COC(=O)CC([NH3+])C=O | 221.9
H: COC(=O)CCN | COC(=O)CC[NH3+] | 225.3